Distorted molecules, computed positions (Å) and forces (eV/Å, ±0.009). Atoms in the order of the SMILES, hydrogens last

**O=C(CF)CB(O)O**

Energy above the relaxed shape: 0.43 eV

atom x y z Fx Fy Fz
O1 0.92 -0.87 -2.04 -0.26 0.21 2.02
C2 0.58 -0.77 -0.86 -0.50 -0.21 -1.40
C3 1.56 -1.05 0.27 3.38 -0.42 -3.78
F4 1.00 -1.10 1.44 -1.70 -0.07 3.28
C5 -0.83 -0.39 -0.42 1.60 0.76 -0.77
B6 -0.81 1.10 0.24 -2.95 -2.20 -0.34
O7 -2.02 1.59 0.69 1.77 1.10 0.12
O8 0.31 1.78 0.33 1.07 0.27 -0.12
H9 2.09 -2.03 0.04 -0.66 0.80 0.21
H10 2.38 -0.29 0.25 -0.77 -0.36 -0.03
H11 -1.20 -1.13 0.25 -0.22 -0.36 0.80
H12 -1.43 -0.46 -1.32 -0.23 0.34 -0.17
H13 -2.77 1.04 0.59 -0.61 -0.74 -0.21
H14 0.14 2.63 0.71 0.08 0.88 0.38

**CC(=O)CC(=S)CCl**

Energy above the relaxed shape: 5.26 eV

atom x y z Fx Fy Fz
C1 0.55 1.17 2.00 -10.57 2.38 0.56
C2 -0.30 0.32 1.06 9.79 13.01 -6.27
O3 -0.86 -0.58 1.18 -10.15 -15.52 6.50
C4 -0.19 0.55 -0.49 6.11 4.49 1.84
C5 -0.60 -0.43 -1.40 -2.94 -0.50 -3.13
S6 -1.80 -0.01 -2.55 1.83 -1.13 1.54
C7 -0.01 -1.83 -1.26 -6.28 -0.49 -0.91
Cl8 1.57 -1.80 -0.86 3.86 -0.66 0.46
H9 -0.10 2.51 1.92 1.65 -3.46 -0.32
H10 0.15 1.08 2.96 0.73 -0.73 1.64
H11 1.43 1.45 1.77 6.95 1.45 -1.52
H12 -0.36 1.59 -0.67 -0.97 0.42 -0.81
H13 1.03 0.62 -0.57 -2.27 -0.36 -0.01
H14 -0.62 -2.17 -0.34 0.83 -0.05 -1.26
H15 -0.41 -2.48 -2.16 1.44 1.16 1.69

**CC(C)(C)C(=O)CCC(=O)CF**

Energy above the relaxed shape: 6.65 eV

atom x y z Fx Fy Fz
C1 -1.28 -2.71 -0.61 2.85 0.72 1.23
C2 0.03 -1.90 -0.55 -4.03 6.03 0.82
C3 1.14 -2.53 0.09 3.73 1.35 -2.52
C4 0.19 -1.13 -1.88 10.39 -5.46 2.71
C5 -0.31 -0.35 0.38 2.51 -5.25 -1.70
O6 -1.40 0.00 0.52 -4.18 1.17 0.32
C7 0.85 0.38 0.83 0.46 3.50 -1.28
C8 0.29 1.78 1.37 4.59 1.42 -2.22
C9 -0.32 2.71 0.04 4.54 -8.33 0.70
O10 -0.09 2.21 -1.06 -0.89 2.01 1.11
C11 -1.07 3.76 0.46 -2.85 5.76 1.97
F12 -0.69 4.12 1.90 -1.50 -0.69 -3.50
H13 -0.87 -3.50 -1.42 -2.12 0.82 2.24
H14 -2.04 -1.99 -0.89 -0.21 -0.78 -0.42
H15 -1.34 -2.81 0.57 -0.73 -1.49 -2.44
H16 1.94 -1.72 0.03 -0.30 -1.21 0.16
H17 1.50 -3.33 -0.56 0.18 -0.37 0.52
H18 1.09 -2.76 1.10 -0.61 -0.90 1.76
H19 1.27 -0.65 -1.98 -2.53 0.11 0.52
H20 -0.58 -0.67 -2.17 -6.10 4.15 -2.37
H21 0.46 -1.97 -2.49 -0.59 -0.59 -1.52
H22 1.29 -0.09 1.71 0.71 -0.24 -0.51
H23 1.47 0.56 -0.17 -0.67 -0.50 2.72
H24 1.48 2.37 1.86 -4.20 -1.41 -1.11
H25 -0.54 1.58 2.02 -0.10 0.43 1.00
H26 -2.18 3.74 0.22 1.08 -0.73 1.35
H27 -0.84 4.62 -0.17 0.59 0.49 0.45